## Enthalpies of isomers, calculated (gas phase, 298.15 K)

### C9H10N2O2 (±0.02 eV)

isomer                         relative enthalpy (eV)
NC/C=C/c1cccc([N+](=O)[O-])c1  3.514
Nc1cccc(/C=C/C[N+](=O)[O-])c1  3.262
NCNC(=O)c1cccc(C=O)c1          0.044
NCC(=O)Nc1cccc(C=O)c1          0.026
Nc1cccc(C(=O)NCC=O)c1          0.019
Nc1cccc(NC(=O)CC=O)c1          0.000

### C9H10BrNO3S (±0.03 eV)

isomer                                       relative enthalpy (eV)
C[S@@](=O)C[C@@H](Br)c1ccc([N+](=O)[O-])cc1  3.489
CS(=O)(=O)[C@@H](Br)NC(=O)c1ccccc1           0.181
CS(=O)(=O)c1cccc(C(=O)NCBr)c1                0.092
CS(=O)(=O)c1cccc(NC(=O)CBr)c1                0.092
CS(=O)(=O)CNC(=O)c1cccc(Br)c1                0.059
CS(=O)(=O)CC(=O)Nc1cccc(Br)c1                0.000

### C14H30BN3O5S (±0.015 eV)

isomer                                                                  relative enthalpy (eV)
CO[C@@H](O)[C@@H](S)[C@@]1(/C=N\O)C[C@H](N(C)C)C[C@@](B(O)O)(N(C)C)C1   0.004
CO[C@@H](O)[C@@H](S)[C@@]1(/C=N\O)C[C@@H](N(C)C)C[C@@](B(O)O)(N(C)C)C1  0.000

### C7H15N5OSi (±0.03 eV)

isomer                              relative enthalpy (eV)
CNC[Si](C)(C)c1n[nH]c(/C=N\O)n1     0.860
CC(=O)[C@@](N)(n1cnnn1)[Si](C)(C)C  0.000

### C10H12O (±0.009 eV)

isomer                    relative enthalpy (eV)
C#C[C@@H](C=C)OC/C=C\C=C  0.019
C#C[C@@H](C=C)OC/C=C/C=C  0.000

### C4H5NOS (±0.014 eV)

isomer            relative enthalpy (eV)
N#C/C=C/OCS       0.980
COc1cnsc1         0.560
COC(=S)CC#N       0.549
Nc1cocc1S         0.502
N#CCSCC=O         0.475
N#CC/C(O)=C/S     0.419
N#C[C@@H](S)CC=O  0.415
Nc1cscc1O         0.000